Conformers, calculated (gas phase, atoms numbered as in the SMILES, hydrogens last, ±0.1 kcal/mol)

COC(=O)c1cnc(Br)cn1

| conformer | shape | relative energy (kcal/mol) |
| --- | --- | --- |
| 1 | C1-O2-C3-O4 0°; O2-C3-C5-C6 -180° | 0.00 |
| 2 | C1-O2-C3-O4 0°; O2-C3-C5-C6 1° | 0.96 |

COC(=O)c1cnc(C(C)=O)cn1

| conformer | shape | relative energy (kcal/mol) |
| --- | --- | --- |
| 1 | C1-O2-C3-O4 0°; O2-C3-C5-C6 -179°; N7-C8-C9-C10 0° | 0.00 |
| 2 | C1-O2-C3-O4 0°; O2-C3-C5-C6 -1°; N7-C8-C9-C10 0° | 1.16 |
| 3 | C1-O2-C3-O4 0°; O2-C3-C5-C6 179°; N7-C8-C9-C10 180° | 5.15 |
| 4 | C1-O2-C3-O4 0°; O2-C3-C5-C6 0°; N7-C8-C9-C10 180° | 6.05 |

COC(=O)c1cnc(C2CC2)cn1

| conformer | shape | relative energy (kcal/mol) |
| --- | --- | --- |
| 1 | C1-O2-C3-O4 0°; O2-C3-C5-C6 -179°; N7-C8-C9-C10 35° | 0.00 |
| 2 | C1-O2-C3-O4 0°; O2-C3-C5-C6 1°; N7-C8-C9-C10 35° | 1.00 |
| 3 | C1-O2-C3-O4 0°; O2-C3-C5-C6 -180°; N7-C8-C9-C10 -145° | 2.02 |
| 4 | C1-O2-C3-O4 0°; O2-C3-C5-C6 1°; N7-C8-C9-C10 145° | 2.94 |

COC(=O)c1cnc(C=O)cn1

| conformer | shape | relative energy (kcal/mol) |
| --- | --- | --- |
| 1 | C1-O2-C3-O4 0°; O2-C3-C5-C6 -180°; N7-C8-C9-O10 -180° | 0.00 |
| 2 | C1-O2-C3-O4 0°; O2-C3-C5-C6 -1°; N7-C8-C9-O10 -180° | 1.13 |
| 3 | C1-O2-C3-O4 0°; O2-C3-C5-C6 -179°; N7-C8-C9-O10 0° | 3.93 |
| 4 | C1-O2-C3-O4 0°; O2-C3-C5-C6 0°; N7-C8-C9-O10 0° | 4.90 |

COC(=O)c1cnc(N(C)C)cn1

| conformer | shape | relative energy (kcal/mol) |
| --- | --- | --- |
| 1 | C1-O2-C3-O4 0°; O2-C3-C5-C6 -178°; N7-C8-N9-C10 -169° | 0.00 |
| 2 | C1-O2-C3-O4 0°; O2-C3-C5-C6 1°; N7-C8-N9-C10 169° | 0.90 |
| 3 | C1-O2-C3-O4 163°; O2-C3-C5-C6 153°; N7-C8-N9-C10 168° | 7.73 |

COC(=O)c1cnc(NC(C)=O)cn1

| conformer | shape | relative energy (kcal/mol) |
| --- | --- | --- |
| 1 | C1-O2-C3-O4 0°; O2-C3-C5-C6 180°; N7-C8-N9-C10 -180°; C8-N9-C10-C11 179° | 0.00 |
| 2 | C1-O2-C3-O4 0°; O2-C3-C5-C6 0°; N7-C8-N9-C10 180°; C8-N9-C10-C11 180° | 1.13 |
| 3 | C1-O2-C3-O4 0°; O2-C3-C5-C6 180°; N7-C8-N9-C10 0°; C8-N9-C10-C11 0° | 3.18 |
| 4 | C1-O2-C3-O4 0°; O2-C3-C5-C6 1°; N7-C8-N9-C10 0°; C8-N9-C10-C11 0° | 4.13 |
| 5 | C1-O2-C3-O4 0°; O2-C3-C5-C6 180°; N7-C8-N9-C10 -179°; C8-N9-C10-C11 -1° | 4.59 |